Isomers (calculated, gas phase, 298.15 K, ±0.4 kcal/mol)

C8H12O3:

isomer: enthalpy above the lowest of these (kcal/mol)
- CC(=O)CC(=O)/C=C/CCO: 2.7
- C=C(/C=C/CCO)CC(=O)O: 0.0
- C=C[C@H](CCO)O/C=C/C=O: 28.8

C15H21N:

- C#C[C@@H]1CC[C@@H](CCCc2ccc[nH]2)CC1: 0.0
- C#C[C@@H]1CC[C@H](CCCc2ccc[nH]2)CC1: 1.2